Molecules in contact (computed, isolated molecules, best geometry found, against the relaxed molecules far apart, ±0.4 kJ/mol)

pair: binding energy (kJ/mol) | closest contact
C[SiH2][Si](C)(C)C with thiophene, c1ccsc1: 15 | H···H 2.59 Å
C=NCB(O)O with acetonitrile, CC#N: 28 | H···N 2.02 Å
C#CC/C=C/O with formamide, NC=O: 42 | H···O 1.79 Å
BCC(C)=O with pyrrole, c1cc[nH]c1: 58 | O···H 2.13 Å